Computed bond lengths and angles (gas phase, atoms numbered as in the SMILES, hydrogens last)

C[S@](=O)[C@@H]1CC[C@@H](N)C1=O

| bond | length (Å) |
| --- | --- |
| C1-S2 | 1.792 |
| S2=O3 | 1.484 |
| S2-C4 | 1.825 |
| C4-C5 | 1.538 |
| C5-C6 | 1.537 |
| C6-C7 | 1.528 |
| C7-N8 | 1.444 |
| C7-C9 | 1.510 |
| C9=O10 | 1.207 |
| C9-C4 | 1.523 |

| angle | value (degrees) |
| --- | --- |
| C1-S2-O3 | 107.1 |
| C1-S2-C4 | 98.6 |
| O3-S2-C4 | 106.1 |
| S2-C4-C5 | 109.0 |
| S2-C4-C9 | 111.0 |
| C5-C4-C9 | 104.8 |
| C4-C5-C6 | 105.0 |
| C5-C6-C7 | 103.6 |
| C6-C7-N8 | 115.8 |
| C6-C7-C9 | 101.7 |
| N8-C7-C9 | 111.4 |
| C7-C9-O10 | 125.6 |
| C7-C9-C4 | 108.3 |
| O10-C9-C4 | 126.0 |

C1CC[C@H]2N[C@H]3CCCC[C@H]3OC[C@H]2C1

| bond | length (Å) |
| --- | --- |
| C1-C2 | 1.524 |
| C2-C3 | 1.525 |
| C3-C4 | 1.528 |
| C4-N5 | 1.478 |
| N5-C6 | 1.456 |
| C6-C7 | 1.529 |
| C7-C8 | 1.524 |
| C8-C9 | 1.524 |
| C9-C10 | 1.524 |
| C10-C11 | 1.517 |
| C11-O12 | 1.418 |
| O12-C13 | 1.412 |
| C13-C14 | 1.550 |
| C14-C15 | 1.534 |
| C15-C1 | 1.526 |
| C14-C4 | 1.537 |
| C11-C6 | 1.529 |

| angle | value (degrees) |
| --- | --- |
| C2-C1-C15 | 110.8 |
| C1-C2-C3 | 110.8 |
| C2-C3-C4 | 110.8 |
| C3-C4-N5 | 111.6 |
| C3-C4-C14 | 112.2 |
| N5-C4-C14 | 114.6 |
| C4-N5-C6 | 117.9 |
| N5-C6-C7 | 109.9 |
| N5-C6-C11 | 110.6 |
| C7-C6-C11 | 109.7 |
| C6-C7-C8 | 113.0 |
| C7-C8-C9 | 110.1 |
| C8-C9-C10 | 110.3 |
| C9-C10-C11 | 111.3 |

C1CC[C@H]2N[C@@H]3CCCC[C@H]3OC[C@H]2C1

| bond | length (Å) |
| --- | --- |
| C1-C2 | 1.525 |
| C2-C3 | 1.527 |
| C3-C4 | 1.530 |
| C4-N5 | 1.466 |
| N5-C6 | 1.456 |
| C6-C7 | 1.525 |
| C7-C8 | 1.523 |
| C8-C9 | 1.524 |
| C9-C10 | 1.524 |
| C10-C11 | 1.519 |
| C11-O12 | 1.420 |
| O12-C13 | 1.413 |
| C13-C14 | 1.547 |
| C14-C15 | 1.534 |
| C15-C1 | 1.527 |
| C14-C4 | 1.533 |
| C11-C6 | 1.522 |

| angle | value (degrees) |
| --- | --- |
| C2-C1-C15 | 111.0 |
| C1-C2-C3 | 110.8 |
| C2-C3-C4 | 110.0 |
| C3-C4-N5 | 116.6 |
| C3-C4-C14 | 112.3 |
| N5-C4-C14 | 111.7 |
| C4-N5-C6 | 118.7 |
| N5-C6-C7 | 108.2 |
| N5-C6-C11 | 110.9 |
| C7-C6-C11 | 110.3 |
| C6-C7-C8 | 112.1 |
| C7-C8-C9 | 110.4 |
| C8-C9-C10 | 110.6 |
| C9-C10-C11 | 111.8 |